Geometry, computed (gas phase, Å, at the energy minimum):

22
C6H11NO3S
C -2.254 -1.197 0.133
H -1.771 1.229 -1.517
N 0.348 -0.175 -1.574
H 2.202 0.024 2.413
C 1.670 -0.753 -1.752
H 0.618 -0.714 1.995
H -1.326 2.138 -0.060
H 1.612 -1.806 -1.476
C -1.361 1.150 -0.511
O 0.415 2.028 1.557
H -3.142 -1.761 0.383
O 2.374 1.638 0.082
H 2.463 -0.261 -1.195
S 1.169 1.160 0.701
C -2.246 0.250 0.321
O -1.585 -0.607 1.259
C 1.546 -0.305 1.609
H 2.064 -1.009 0.964
H -3.141 0.715 0.716
H 1.903 -0.714 -2.813
C 0.035 0.598 -0.625
H -1.595 -1.627 -0.610
SMILES: C/N=C(/C[C@H]1CO1)S(C)(=O)=O